Electron affinities of radicals, calculated (gas phase, 298.15 K, machine-learned potential, ±0.5 kcal/mol)

radical: anion, electron affinity (kcal/mol)
C#CC1CO[C](C(N)=O)C1: C#CC1CO[C-](C(N)=O)C1, 24.6
CC(C)(C)C1[CH]C(=O)N(C(C)(C)C)CC1: CC(C)(C)C1[CH-]C(=O)N(C(C)(C)C)CC1, 34.6
O=C([CH]C1CC1)OCC1CC1: O=C([CH-]C1CC1)OCC1CC1, 35.3
C=CCC(C=O)=N[O]: C=CCC(C=O)=N[O-], 58.4
[C-]#[N+]CS([CH2])(=O)=O: [C-]#[N+]CS([CH2-])(=O)=O, 66.3
C#CC1COC(C([NH])=O)C1: C#CC1COC(C([NH-])=O)C1, 73.0
[C]#CC1COC(C(N)=O)C1: [C-]#CC1COC(C(N)=O)C1, 75.4